## Electron affinities of radicals, calculated (gas phase, 298.15 K, ±3 kJ/mol)

radical	anion	electron affinity (kJ/mol)
[NH]Cc1cccc(NCCc2ccccc2)c1	[NH-]Cc1cccc(NCCc2ccccc2)c1	97.2
NCc1cccc([N]CCc2ccccc2)c1	NCc1cccc([N-]CCc2ccccc2)c1	170.2